# Calculated bond dissociation enthalpies of CC(=O)c1cccnc1C#N (isolated molecules, 298.15 K, machine-learned potential, ±0.5 kcal/mol)

bond: radicals formed | bond dissociation enthalpy (kcal/mol)
C-C: [CH3] + N#Cc1ncccc1[C]=O | 85.8
C-C: C[C]=O + N#Cc1[c]cccn1 | 96.1
C-C: CC(=O)c1[c]nccc1 + [C]#N | 121.7
C-H: [CH2]C(=O)c1cccnc1C#N + [H] | 95.5
C-H: CC(=O)c1[c]ccnc1C#N + [H] | 113.9
C-H: CC(=O)c1c[c]cnc1C#N + [H] | 113.9
C-H: CC(=O)c1cc[c]nc1C#N + [H] | 108.4